Effects of one substituent (calculated, gas phase, 298.15 K, ±2 kJ/mol)

Bond dissociation enthalpy

substituent	molecule	product	bond dissociation enthalpy (kJ/mol)
cyclopropyl	COc1ccccc1C1CC1	COc1c[c]ccc1C1CC1 + [H]	471.0
benzyl	COc1ccccc1Cc1ccccc1	COc1c[c]ccc1Cc1ccccc1 + [H]	471.0
isopropyl	COc1ccccc1C(C)C	COc1c[c]ccc1C(C)C + [H]	471.1
nitro	COc1ccccc1[N+](=O)[O-]	COc1c[c]ccc1[N+](=O)[O-] + [H]	472.6
dimethylamino	COc1ccccc1N(C)C	COc1c[c]ccc1N(C)C + [H]	473.0

Hydrogenation of the C=O bond with [H][H]

substituent	molecule	product	reaction enthalpy (kJ/mol)
H	O=CC(=O)O	O=C(O)CO	-104.8
fluoromethyl	O=C(O)C(=O)CF	O=C(O)C(O)CF	-98.3
carboxymethyl	O=C(O)CC(=O)C(=O)O	O=C(O)CC(O)C(=O)O	-94.7
benzyl	O=C(O)C(=O)Cc1ccccc1	O=C(O)C(O)Cc1ccccc1	-84.8
isopropenyl	C=C(C)C(=O)C(=O)O	C=C(C)C(O)C(=O)O	-73.3

Proton affinity

substituent	molecule	product	proton affinity (kJ/mol)
cyano	N#CC(O)C(=O)OCBr	N#CC(O)C(=O)[OH+]CBr	681.6
chloro	O=C(OCBr)C(O)Cl	O=C([OH+]CBr)C(O)Cl	698.8
hydroxy	O=C(OCBr)C(O)O	O=C([OH+]CBr)C(O)O	718.7
methyl	CC(O)C(=O)OCBr	CC(O)C(=O)[OH+]CBr	737.2
isopropyl	CC(C)C(O)C(=O)OCBr	CC(C)C(O)C(=O)[OH+]CBr	744.2